Enthalpies of isomers of C17H25N5O, computed (gas phase, 298.15 K, ±0.014 eV):

| isomer | enthalpy above the lowest of these (eV) |
| --- | --- |
| c1ccc(O[C@H]2CCC[C@H](CCCc3nnn[nH]3)CNC2)cc1 | 0.040 |
| c1ccc(O[C@H]2CCC[C@@H](CCCc3nnn[nH]3)CNC2)cc1 | 0.000 |